Calculated reaction enthalpies from bond strengths (isolated molecules, 298.15 K, bond dissociation enthalpies in kJ/mol, ±3 kJ/mol):

FC(F)(F)c1cccnc1-c1cccs1 + S -> Sc1cccs1 + FC(F)(F)c1cccnc1: ΔH 32 kJ/mol
  broken: C-C in FC(F)(F)c1cccnc1-c1cccs1 488, S-H in S 380
  formed: C-S in Sc1cccs1 384, C-H in FC(F)(F)c1cccnc1 452

FCc1ncccc1Cc1ccccc1 + CCl -> C + FC(Cl)c1ncccc1Cc1ccccc1: ΔH -23 kJ/mol
  broken: H-C in FCc1ncccc1Cc1ccccc1 375, C-Cl in CCl 350
  formed: H-C in C 438, C-Cl in FC(Cl)c1ncccc1Cc1ccccc1 310

Fc1ccc(-c2ccccn2)cc1 + ClCl -> Clc1ccccn1 + Fc1ccc(Cl)cc1: ΔH -71 kJ/mol
  broken: C-C in Fc1ccc(-c2ccccn2)cc1 481, Cl-Cl in ClCl 242
  formed: C-Cl in Clc1ccccn1 388, C-Cl in Fc1ccc(Cl)cc1 406